Reaction thermochemistry (computed, isolated molecules, 298.15 K, ±3 kJ/mol)

reaction,type,reaction enthalpy (kJ/mol),Gibbs energy of reaction (kJ/mol)
CC(C)c1cnc(S)nc1 + ClCl ⇌ CC(CCl)c1cnc(S)nc1 + Cl,chlorination of a saturated carbon,-117,-115
CC(C)c1cncnc1 + ClCl ⇌ CC(CCl)c1cncnc1 + Cl,chlorination of a saturated carbon,-117,-115